# Isomers (calculated, gas phase, 298.15 K)

## C2H6BNO3 (±1.4 kJ/mol)

isomer,enthalpy above the lowest of these (kJ/mol)
O=NCCB(O)O,301
C[C@@H](N=O)B(O)O,300
C/[N+]([O-])=C/B(O)O,254
NC(=O)CB(O)O,0

## C6H13NOSi (±0.8 kJ/mol)

isomer,enthalpy above the lowest of these (kJ/mol)
CC(=O)/C=C\N(C)C[SiH3],18
CC(=O)/C=C/N(C)C[SiH3],0

## C4H7NO2 (±0.7 kJ/mol)

isomer,enthalpy above the lowest of these (kJ/mol)
O=CC/N=C\CO,23
O=CC/N=C/CO,0

## C9H11Br (±1.9 kJ/mol)

isomer,enthalpy above the lowest of these (kJ/mol)
C=C(C)/C=C/C=C/C=C\Br,193
C=C(C)[C@H]1C=C[C@@H](Br)C=C1,146
CC(C)c1ccccc1Br,14
CC(C)c1ccc(Br)cc1,13
C[C@@H](CBr)c1ccccc1,12
Cc1ccc([C@@H](C)Br)cc1,0

## C14H13FO2 (±1.1 kJ/mol)

isomer,enthalpy above the lowest of these (kJ/mol)
O=C(O)C/C=C/C=C\C=C/c1ccc(F)cc1,16
O=C(O)C/C=C/C=C/C=C\c1ccc(F)cc1,10
O=C(O)C/C=C/C=C\C=C\c1ccc(F)cc1,6
O=C(O)C/C=C/C=C/C=C/c1ccc(F)cc1,0

## C7H15NO2 (±1.9 kJ/mol)

isomer,enthalpy above the lowest of these (kJ/mol)
CO[C@@H]1C[C@@H](N(C)C)CO1,188
C=C(C)C[C@@](N)(O)COC,155
CCN1CCO[C@@H](CO)C1,153
CC(=O)CC[C@@H](CN)CO,94
CC[C@@H](CN)CCC(=O)O,21
CC(=O)N[C@@H](C)CCCO,21
CC(C)C[C@@H](CN)C(=O)O,8
CC(C)C[C@@H](N)CC(=O)O,0

## C8H9NO (±1.9 kJ/mol)

isomer,enthalpy above the lowest of these (kJ/mol)
C#CCC(=O)N(C)CC#C,416
CC(=O)C[C@@H]1C=C1CC#N,334
N#CC[C@@H]1C[C@H]1/C=C/C=O,249
c1ccc(O[C@@H]2CN2)cc1,220
CCc1ccc(C=O)cn1,91
Nc1ccc(CC=O)cc1,87
Nc1cccc(CC=O)c1,85
Cc1cccc(C(N)=O)c1,0

## C7H16BNO2 (±0.9 kJ/mol)

isomer,enthalpy above the lowest of these (kJ/mol)
CN(C)[C@@H]1CC[C@@H](B(O)O)C1,0
CN(C)[C@@H]1CC[C@H](B(O)O)C1,0